**Computed proton affinities (isolated molecules, 298.15 K, machine-learned potential, ±0.5 kcal/mol)**

CS(=O)(=O)c1ncccc1-c1ccccc1

ion formed: atom | proton affinity (kcal/mol)
- CS(=O)(=O)c1[nH+]cccc1-c1ccccc1: N | 222.2
- CS(=O)(=[OH+])c1ncccc1-c1ccccc1: O | 208.7

CS(=O)(=O)c1ncccc1Br

- CS(=O)(=O)c1[nH+]cccc1Br: N | 214.7
- CS(=O)(=[OH+])c1ncccc1Br: O | 202.4

CS(=O)(=O)c1ncccc1C#N

- CS(=O)(=O)c1[nH+]cccc1C#N: N | 208.1
- CS(=O)(=[OH+])c1ncccc1C#N: O | 196.8
- CS(=O)(=O)c1ncccc1C#[NH+]: N | 193.0

CS(=O)(=O)c1ncccc1C(N)=O

- CS(=O)(=O)c1[nH+]cccc1C(N)=O: N | 215.0
- CS(=O)(=O)c1ncccc1C(N)=[OH+]: O | 214.8

CSc1cccnc1C(C)(C)C

- CSc1ccc[nH+]c1C(C)(C)C: N | 233.3
- C[SH+]c1cccnc1C(C)(C)C: S | 200.9

CSc1cccnc1C(C)=O

- CSc1ccc[nH+]c1C(C)=O: N | 227.8
- CSc1cccnc1C(C)=[OH+]: O | 217.8
- C[SH+]c1cccnc1C(C)=O: S | 206.4

CSc1cccnc1C=O

- CSc1ccc[nH+]c1C=O: N | 224.7
- CSc1cccnc1C=[OH+]: O | 210.6
- C[SH+]c1cccnc1C=O: S | 203.4

CSc1cccnc1CO

- CSc1ccc[nH+]c1CO: N | 231.6
- C[SH+]c1cccnc1CO: S | 201.7